Calculated conformers (isolated molecules, atoms numbered as in the SMILES, hydrogens last, machine-learned potential, ±0.4 kJ/mol):

C1CC[C@]23NCNC[C@H]2C[C@H]3C1

conformer: shape | energy above the lowest (kJ/mol)
- 1: N5 on C4 axial; C9 on C4 equatorial; C10 on C11 equatorial; C3 on C4 axial; C11 on C4 axial; C10 on C9 axial | 0.0
- 2: differs in other angles | 23.2
- 3: differs in other angles | 26.0

C1CC[C@]23NCNC[C@@H]2C[C@H]3C1

conformer: shape; energy above the lowest (kJ/mol)
- 1: differs in other angles; 0.0
- 2: differs in other angles; 11.5
- 3: differs in other angles; 15.6
- 4: differs in other angles; 16.4